Computed reaction energies (gas phase, 298.15 K, from a machine-learned potential, ±3 kJ/mol)

reaction: ΔH (kJ/mol)
O=C(CCl)OCCC(F)(F)F + Cl ⇌ CC(=O)OCCC(F)(F)F + ClCl: 95
CC(=O)O + OCCC(F)(F)F ⇌ CC(=O)OCCC(F)(F)F + O: -14
CC(=O)O + CC(=O)OCCO ⇌ CC(=O)OCCOC(C)=O + O: -16
CCOC(C)=O + COC(C)=O ⇌ CC(=O)OCCOC(C)=O + C: -20
CC(=O)OCC(Cl)P(C)C + Cl ⇌ CC(=O)OCCP(C)C + ClCl: 124
CCP(C)C + COC(C)=O ⇌ CC(=O)OCCP(C)C + C: -23
O=C(CCl)OCC[SiH3] + Cl ⇌ CC(=O)OCC[SiH3] + ClCl: 96
CC + O=COCC[SiH3] ⇌ CC(=O)OCC[SiH3] + C: -41